Electron affinities of radicals (computed, gas phase, 298.15 K, ±0.5 kcal/mol):

radical	anion	electron affinity (kcal/mol)
[O]B(O)c1nnon1	[O-]B(O)c1nnon1	92.1
[O]B(O)n1ccnc1	[O-]B(O)n1ccnc1	92.6
[O]B(O)n1ccnn1	[O-]B(O)n1ccnn1	96.5
[O]B(O)n1cncn1	[O-]B(O)n1cncn1	93.9
[O]B(O)n1cnnc1	[O-]B(O)n1cnnc1	100.1
[O]B(O)n1nccn1	[O-]B(O)n1nccn1	86.6